# Tautomers (calculated, gas phase, 298.15 K, ±1.4 kJ/mol)

tautomer A: tautomer B, ΔH (A to B) (kJ/mol), ΔG (A to B) (kJ/mol)
OC(O)=CSCCl: O=C(O)CSCCl, -98.2, -96.1
OCSC=C(O)O: O=C(O)CSCO, -81.6, -80.9
O=[N+]([O-])CSC=C(O)O: O=C(O)CSC[N+](=O)[O-], -69.4, -71.3
O=C(O)CSC=[N+]([O-])O: O=C(O)CSC[N+](=O)[O-], -48.8, -48.3
[O-][N+](O)=CSC=C(O)O: O=C(O)CSC[N+](=O)[O-], -114.4, -116.3
OC(O)=CSC[SiH3]: O=C(O)CSC[SiH3], -96.8, -96.9
OC=CSCBr: O=CCSCBr, -18.6, -19.1
OC=CSCC1CC1: O=CCSCC1CC1, -20.0, -20.1
OC=CSC=CO: O=CCSCC=O, -38.3, -41.2
O=CCSC=CO: O=CCSCC=O, -17.0, -16.3
OC=CSCCCl: O=CCSCCCl, -15.1, -17.5